Deprotonation enthalpies of C1NCC2CNSC2N1 (calculated, isolated molecules, 298.15 K, ±0.5 kcal/mol)

ion formed: atom | deprotonation enthalpy (kcal/mol)
C1NCC2C[N-]SC2N1: N | 375.7
C1[N-]CC2CNSC2N1: N | 378.0